Calculated conformers (gas phase, atoms numbered as in the SMILES, hydrogens last, ±0.4 kJ/mol):

C[Si](C)(C)Cc1[nH]c(S(N)(=O)=O)nc1F

| conformer | shape | energy above the lowest (kJ/mol) |
| --- | --- | --- |
| 1 | C1-Si2-C5-C6 177°; Si2-C5-C6-N7 -86°; N7-C8-S9-N10 -129°; C8-S9-N10-H28 -69° | 0.00 |
| 2 | C1-Si2-C5-C6 178°; Si2-C5-C6-N7 -76°; N7-C8-S9-N10 130°; C8-S9-N10-H28 -62° | 0.83 |
| 3 | C1-Si2-C5-C6 62°; Si2-C5-C6-N7 85°; N7-C8-S9-N10 -112°; C8-S9-N10-H28 -113° | 6.00 |
| 4 | C1-Si2-C5-C6 -175°; Si2-C5-C6-N7 88°; N7-C8-S9-N10 -113°; C8-S9-N10-H28 -112° | 6.10 |

C[Si](C)(C)Cc1c(N)cccc1O

| conformer | shape | energy above the lowest (kJ/mol) |
| --- | --- | --- |
| 1 | C1-Si2-C5-C6 56°; Si2-C5-C6-C7 91°; C6-C7-N8-H25 -37°; C11-C12-O13-H30 2° | 0.00 |
| 2 | C1-Si2-C5-C6 147°; Si2-C5-C6-C7 -88°; C6-C7-N8-H25 -33°; C11-C12-O13-H30 -2° | 4.28 |
| 3 | C1-Si2-C5-C6 -178°; Si2-C5-C6-C7 93°; C6-C7-N8-H25 -169°; C11-C12-O13-H30 -174° | 4.93 |
| 4 | C1-Si2-C5-C6 -110°; Si2-C5-C6-C7 -91°; C6-C7-N8-H25 33°; C11-C12-O13-H30 -3° | 6.13 |
| 5 | C1-Si2-C5-C6 142°; Si2-C5-C6-C7 86°; C6-C7-N8-H25 36°; C11-C12-O13-H30 178° | 10.05 |

C[Si](C)(C)Cc1cc2ccccc2c2ccnnc12

| conformer | shape | energy above the lowest (kJ/mol) |
| --- | --- | --- |
| 1 | C1-Si2-C5-C6 -50°; Si2-C5-C6-C7 -90° | 0.00 |
| 2 | C1-Si2-C5-C6 -8°; Si2-C5-C6-C7 109° | 2.36 |